Calculated bond dissociation enthalpies (isolated molecules, 298.15 K, ±1.9 kJ/mol):

CC(C)(C)CC(N)CO:

bond,radicals formed,bond dissociation enthalpy (kJ/mol)
O-H,CC(C)(C)CC(N)C[O] + hydrogen atom ([H]),444.5
N-H,CC(C)(C)CC([NH])CO + hydrogen atom ([H]),424.8
C-H,[CH2]C(C)(C)CC(N)CO + hydrogen atom ([H]),423.1
C-H,CC(C)(C)[CH]C(N)CO + hydrogen atom ([H]),409.3
C-O,[CH2]C(N)CC(C)(C)C + hydroxyl radical ([OH]),404.9
C-H,CC(C)(C)CC(N)[CH]O + hydrogen atom ([H]),392.0
C-H,CC(C)(C)C[C](N)CO + hydrogen atom ([H]),380.4
C-N,CC(C)(C)C[CH]CO + amino radical ([NH2]),361.7
C-C,methyl radical ([CH3]) + C[C](C)CC(N)CO,357.2
C-C,tert-butyl radical (C[C](C)C) + [CH2]C(N)CO,353.9
C-C,[CH2]C(C)(C)C + N[CH]CO,344.9
C-C,CC(C)(C)C[CH]N + [CH2]O,335.8

C=C(C)B(O)O:

bond,radicals formed,bond dissociation enthalpy (kJ/mol)
B-O,C=C(C)[B]O + hydroxyl radical ([OH]),625.0
O-H,C=C(C)B([O])O + hydrogen atom ([H]),480.1
C-B,C=[C]C + O[B]O,466.5
C-H,[CH]=C(C)B(O)O + hydrogen atom ([H]),455.6
C-C,C=[C]B(O)O + methyl radical ([CH3]),390.0
C-H,[CH2]C(=C)B(O)O + hydrogen atom ([H]),368.8